## Bond dissociation enthalpy by substituent, computed (gas phase, 298.15 K, machine-learned potential, ±0.5 kcal/mol)

substituent,molecule,product,bond dissociation enthalpy (kcal/mol)
acetoxy,CC(=O)OC(O)CCC(=O)O,CC(=O)OC(O)[CH]CC(=O)O + [H],101.7
amino,NC(O)CCC(=O)O,NC(O)[CH]CC(=O)O + [H],99.9
propynyl,CC#CC(O)CCC(=O)O,CC#CC(O)[CH]CC(=O)O + [H],99.2
carboxy,O=C(O)CCC(O)C(=O)O,O=C(O)C[CH]C(O)C(=O)O + [H],99.1
4-nitrophenyl,O=C(O)CCC(O)c1ccc([N+](=O)[O-])cc1,O=C(O)C[CH]C(O)c1ccc([N+](=O)[O-])cc1 + [H],99.8
fluoromethyl,O=C(O)CCC(O)CF,O=C(O)C[CH]C(O)CF + [H],100.4
methyl,CC(O)CCC(=O)O,CC(O)[CH]CC(=O)O + [H],99.4
hydroxymethyl,O=C(O)CCC(O)CO,O=C(O)C[CH]C(O)CO + [H],100.2
H,O=C(O)CCCO,O=C(O)C[CH]CO + [H],99.3
hydroxy,O=C(O)CCC(O)O,O=C(O)C[CH]C(O)O + [H],99.3
phenyl,O=C(O)CCC(O)c1ccccc1,O=C(O)C[CH]C(O)c1ccccc1 + [H],99.8

substituent,molecule,product,bond dissociation enthalpy (kcal/mol)
acetoxy,CC(=O)OC(C)CCC(=O)O,CC(=O)OC(C)[CH]CC(=O)O + [H],100.0
amino,CC(N)CCC(=O)O,CC(N)[CH]CC(=O)O + [H],98.2
dimethylamino,CC(CCC(=O)O)N(C)C,CC([CH]CC(=O)O)N(C)C + [H],97.8
H,CCCCC(=O)O,CC[CH]CC(=O)O + [H],99.4
cyano,CC(C#N)CCC(=O)O,CC(C#N)[CH]CC(=O)O + [H],101.4
carboxy,CC(CCC(=O)O)C(=O)O,CC([CH]CC(=O)O)C(=O)O + [H],100.9
methoxycarbonyl,COC(=O)C(C)CCC(=O)O,COC(=O)C(C)[CH]CC(=O)O + [H],100.5
bromo,CC(Br)CCC(=O)O,CC(Br)[CH]CC(=O)O + [H],97.7
azido,CC(CCC(=O)O)N=[N+]=[N-],CC([CH]CC(=O)O)N=[N+]=[N-] + [H],101.3
acetyl,CC(=O)C(C)CCC(=O)O,CC(=O)C(C)[CH]CC(=O)O + [H],99.5
trifluoromethyl,CC(CCC(=O)O)C(F)(F)F,CC([CH]CC(=O)O)C(F)(F)F + [H],99.7
fluoro,CC(F)CCC(=O)O,CC(F)[CH]CC(=O)O + [H],101.2
nitro,CC(CCC(=O)O)[N+](=O)[O-],CC([CH]CC(=O)O)[N+](=O)[O-] + [H],100.8
chloro,CC(Cl)CCC(=O)O,CC(Cl)[CH]CC(=O)O + [H],99.9
peroxycarboxy,CC(CCC(=O)O)C(=O)OO,CC([CH]CC(=O)O)C(=O)OO + [H],100.7
methyl,CC(C)CCC(=O)O,CC(C)[CH]CC(=O)O + [H],99.6
benzyl,CC(CCC(=O)O)Cc1ccccc1,CC([CH]CC(=O)O)Cc1ccccc1 + [H],99.5
sulfooxy,CC(CCC(=O)O)OS(=O)(=O)O,CC([CH]CC(=O)O)OS(=O)(=O)O + [H],100.9
carbamoyl,CC(CCC(=O)O)C(N)=O,CC([CH]CC(=O)O)C(N)=O + [H],99.3
ethynyl,C#CC(C)CCC(=O)O,C#CC(C)[CH]CC(=O)O + [H],101.2
isopropyl,CC(C)C(C)CCC(=O)O,CC(C)C(C)[CH]CC(=O)O + [H],99.3
ethyl,CCC(C)CCC(=O)O,CCC(C)[CH]CC(=O)O + [H],98.7
methylthio,CSC(C)CCC(=O)O,CSC(C)[CH]CC(=O)O + [H],98.4
methoxy,COC(C)CCC(=O)O,COC(C)[CH]CC(=O)O + [H],100.7
dimethoxyphosphoryloxy,COP(=O)(OC)OC(C)CCC(=O)O,COP(=O)(OC)OC(C)[CH]CC(=O)O + [H],98.6
phenyl,CC(CCC(=O)O)c1ccccc1,CC([CH]CC(=O)O)c1ccccc1 + [H],100.0
acetamido,CC(=O)NC(C)CCC(=O)O,CC(=O)NC(C)[CH]CC(=O)O + [H],99.8
mercapto,CC(S)CCC(=O)O,CC(S)[CH]CC(=O)O + [H],99.1
tert-butyl,CC(CCC(=O)O)C(C)(C)C,CC([CH]CC(=O)O)C(C)(C)C + [H],98.7
aminomethyl,CC(CN)CCC(=O)O,CC([CH]CC(=O)O)CN + [H],96.7
vinyl,C=CC(C)CCC(=O)O,C=CC(C)[CH]CC(=O)O + [H],100.0
hydroxymethyl,CC(CO)CCC(=O)O,CC([CH]CC(=O)O)CO + [H],99.1
formyl,CC(C=O)CCC(=O)O,CC([CH]CC(=O)O)C=O + [H],98.7
hydroxy,CC(O)CCC(=O)O,CC(O)[CH]CC(=O)O + [H],99.4
cyclopropyl,CC(CCC(=O)O)C1CC1,CC([CH]CC(=O)O)C1CC1 + [H],99.8
methylsulfonyl,CC(CCC(=O)O)S(C)(=O)=O,CC([CH]CC(=O)O)S(C)(=O)=O + [H],96.9

substituent,molecule,product,bond dissociation enthalpy (kcal/mol)
vinyl,C=CCOC(=O)CCF,[CH2]C=C + [O]C(=O)CCF,74.9
aminomethyl,NCCOC(=O)CCF,[CH2]CN + [O]C(=O)CCF,91.5
2-oxopropyl,CC(=O)CCOC(=O)CCF,[CH2]CC(C)=O + [O]C(=O)CCF,90.9
H,COC(=O)CCF,[CH3] + [O]C(=O)CCF,88.6
cyanomethyl,N#CCCOC(=O)CCF,[CH2]CC#N + [O]C(=O)CCF,90.5
silyl,O=C(CCF)OC[SiH3],[O]C(=O)CCF + [CH2][SiH3],83.3